## Geometry of C=C/C=C/C(=O)C#N, C6H5NO (calculated, isolated molecules, Å, at the energy minimum)

Rotational constants (GHz): 4.020, 1.122, 0.877

13
C6H5NO
H -0.5622 -0.8918 -0.0195
C 0.4889 -0.7620 -2.4582
C 0.0612 -0.0171 -0.1745
N -1.9013 -1.4567 2.4391
O -0.2841 1.4717 3.0593
C -1.2478 -0.5105 2.3102
H -0.1359 -1.6321 -2.3084
C 0.6757 0.1291 -1.4762
C -0.4063 0.6978 2.1362
H 0.8340 1.7501 0.7255
H 1.3021 0.9974 -1.6382
H 0.9522 -0.6390 -3.4254
C 0.2235 0.8631 0.8303